Proton affinities (computed, isolated molecules, 298.15 K, from a machine-learned potential, ±0.02 eV):

**NC(=O)C(N)C(=O)NCS**

ion formed               atom  proton affinity (eV)
NC(=[OH+])C(N)C(=O)NCS   O     9.323
NC(=O)C([NH3+])C(=O)NCS  N     9.319
NC(=O)C(N)C(=[OH+])NCS   O     9.231

**C=CC(SC=CC(=O)O)c1ccccc1**

ion formed                    atom  proton affinity (eV)
C=CC(SC=CC(O)=[OH+])c1ccccc1  O     9.076
C=CC([SH+]C=CC(=O)O)c1ccccc1  S     8.527

**C#CC1CCC(=O)C(Br)C1**

ion formed               atom  proton affinity (eV)
C#CC1CCC(=[OH+])C(Br)C1  O     8.519